Bond lengths and angles, computed (gas phase, atoms numbered as in the SMILES, hydrogens last)

**O=S(=O)(N[C@H]1C[C@H]2C[C@@H]3CN[C@@H]3[C@@H]2C1)[C@H]1CCCCCCS1**

{"bond": "O1=S2", "length_angstrom": 1.430}
{"bond": "S2=O3", "length_angstrom": 1.433}
{"bond": "S2-N4", "length_angstrom": 1.628}
{"bond": "N4-C5", "length_angstrom": 1.463}
{"bond": "C5-C6", "length_angstrom": 1.551}
{"bond": "C6-C7", "length_angstrom": 1.516}
{"bond": "C7-C8", "length_angstrom": 1.522}
{"bond": "C8-C9", "length_angstrom": 1.541}
{"bond": "C9-C10", "length_angstrom": 1.544}
{"bond": "C10-N11", "length_angstrom": 1.485}
{"bond": "N11-C12", "length_angstrom": 1.484}
{"bond": "C12-C13", "length_angstrom": 1.515}
{"bond": "C13-C14", "length_angstrom": 1.519}
{"bond": "S2-C15", "length_angstrom": 1.793}
{"bond": "C15-C16", "length_angstrom": 1.527}
{"bond": "C16-C17", "length_angstrom": 1.532}
{"bond": "C17-C18", "length_angstrom": 1.538}
{"bond": "C18-C19", "length_angstrom": 1.535}
{"bond": "C19-C20", "length_angstrom": 1.526}
{"bond": "C20-C21", "length_angstrom": 1.522}
{"bond": "C21-S22", "length_angstrom": 1.813}
{"bond": "C14-C5", "length_angstrom": 1.563}
{"bond": "S22-C15", "length_angstrom": 1.812}
{"bond": "C13-C7", "length_angstrom": 1.525}
{"bond": "C12-C9", "length_angstrom": 1.569}
{"bond": "N4-H23", "length_angstrom": 1.010}
{"bond": "C5-H24", "length_angstrom": 1.086}
{"bond": "C6-H25", "length_angstrom": 1.095}
{"bond": "C6-H26", "length_angstrom": 1.088}
{"bond": "C7-H27", "length_angstrom": 1.096}
{"bond": "C8-H28", "length_angstrom": 1.093}
{"bond": "C8-H29", "length_angstrom": 1.090}
{"bond": "C9-H30", "length_angstrom": 1.087}
{"bond": "C10-H31", "length_angstrom": 1.091}
{"bond": "C10-H32", "length_angstrom": 1.092}
{"bond": "N11-H33", "length_angstrom": 1.009}
{"bond": "C12-H34", "length_angstrom": 1.090}
{"bond": "C13-H35", "length_angstrom": 1.099}
{"bond": "C14-H36", "length_angstrom": 1.090}
{"bond": "C14-H37", "length_angstrom": 1.089}
{"bond": "C15-H38", "length_angstrom": 1.090}
{"bond": "C16-H39", "length_angstrom": 1.092}
{"bond": "C16-H40", "length_angstrom": 1.092}
{"bond": "C17-H41", "length_angstrom": 1.091}
{"bond": "C17-H42", "length_angstrom": 1.094}
{"bond": "C18-H43", "length_angstrom": 1.088}
{"bond": "C18-H44", "length_angstrom": 1.091}
{"bond": "C19-H45", "length_angstrom": 1.093}
{"bond": "C19-H46", "length_angstrom": 1.093}
{"bond": "C20-H47", "length_angstrom": 1.092}
{"bond": "C20-H48", "length_angstrom": 1.093}
{"bond": "C21-H49", "length_angstrom": 1.091}
{"bond": "C21-H50", "length_angstrom": 1.091}

{"angle": "O1-S2-O3", "value_degrees": 121.1}
{"angle": "O1-S2-N4", "value_degrees": 110.2}
{"angle": "O1-S2-C15", "value_degrees": 107.2}
{"angle": "O3-S2-N4", "value_degrees": 106.3}
{"angle": "O3-S2-C15", "value_degrees": 106.8}
{"angle": "N4-S2-C15", "value_degrees": 103.9}
{"angle": "S2-N4-C5", "value_degrees": 121.7}
{"angle": "N4-C5-C6", "value_degrees": 113.7}
{"angle": "N4-C5-C14", "value_degrees": 111.9}
{"angle": "C6-C5-C14", "value_degrees": 106.6}
{"angle": "C5-C6-C7", "value_degrees": 101.6}
{"angle": "C6-C7-C8", "value_degrees": 126.8}
{"angle": "C6-C7-C13", "value_degrees": 101.9}
{"angle": "C8-C7-C13", "value_degrees": 103.0}

**CN(CB(O)O)c1conc1C#N**

{"bond": "C1-N2", "length_angstrom": 1.451}
{"bond": "N2-C3", "length_angstrom": 1.473}
{"bond": "C3-B4", "length_angstrom": 1.593}
{"bond": "B4-O5", "length_angstrom": 1.362}
{"bond": "B4-O6", "length_angstrom": 1.358}
{"bond": "N2-C7", "length_angstrom": 1.378}
{"bond": "C7:C8", "length_angstrom": 1.367}
{"bond": "C8:O9", "length_angstrom": 1.352}
{"bond": "O9:N10", "length_angstrom": 1.360}
{"bond": "N10:C11", "length_angstrom": 1.320}
{"bond": "C11-C12", "length_angstrom": 1.426}
{"bond": "C12#N13", "length_angstrom": 1.158}
{"bond": "C11:C7", "length_angstrom": 1.433}
{"bond": "C1-H14", "length_angstrom": 1.095}
{"bond": "C1-H15", "length_angstrom": 1.087}
{"bond": "C1-H16", "length_angstrom": 1.090}
{"bond": "C3-H17", "length_angstrom": 1.091}
{"bond": "C3-H18", "length_angstrom": 1.089}
{"bond": "O5-H19", "length_angstrom": 0.960}
{"bond": "O6-H20", "length_angstrom": 0.960}
{"bond": "C8-H21", "length_angstrom": 1.073}

{"angle": "C1-N2-C3", "value_degrees": 115.6}
{"angle": "C1-N2-C7", "value_degrees": 113.8}
{"angle": "C3-N2-C7", "value_degrees": 116.7}
{"angle": "N2-C3-B4", "value_degrees": 114.5}
{"angle": "C3-B4-O5", "value_degrees": 117.4}
{"angle": "C3-B4-O6", "value_degrees": 124.0}
{"angle": "O5-B4-O6", "value_degrees": 118.6}
{"angle": "N2-C7-C8", "value_degrees": 129.2}
{"angle": "N2-C7-C11", "value_degrees": 129.0}
{"angle": "C8-C7-C11", "value_degrees": 101.7}
{"angle": "C7-C8-O9", "value_degrees": 110.4}
{"angle": "C8-O9-N10", "value_degrees": 109.8}
{"angle": "O9-N10-C11", "value_degrees": 105.6}
{"angle": "N10-C11-C12", "value_degrees": 118.6}

**O=C(O)c1coc(C(=O)O)n1**

{"bond": "O1=C2", "length_angstrom": 1.204}
{"bond": "C2-O3", "length_angstrom": 1.338}
{"bond": "C2-C4", "length_angstrom": 1.471}
{"bond": "C4:C5", "length_angstrom": 1.358}
{"bond": "C5:O6", "length_angstrom": 1.353}
{"bond": "O6:C7", "length_angstrom": 1.347}
{"bond": "C7-C8", "length_angstrom": 1.488}
{"bond": "C8=O9", "length_angstrom": 1.194}
{"bond": "C8-O10", "length_angstrom": 1.337}
{"bond": "C7:N11", "length_angstrom": 1.293}
{"bond": "N11:C4", "length_angstrom": 1.385}
{"bond": "O3-H12", "length_angstrom": 0.966}
{"bond": "C5-H13", "length_angstrom": 1.073}
{"bond": "O10-H14", "length_angstrom": 0.969}

{"angle": "O1-C2-O3", "value_degrees": 124.3}
{"angle": "O1-C2-C4", "value_degrees": 123.1}
{"angle": "O3-C2-C4", "value_degrees": 112.6}
{"angle": "C2-C4-C5", "value_degrees": 125.9}
{"angle": "C2-C4-N11", "value_degrees": 125.4}
{"angle": "C5-C4-N11", "value_degrees": 108.7}
{"angle": "C4-C5-O6", "value_degrees": 108.2}
{"angle": "C5-O6-C7", "value_degrees": 104.3}
{"angle": "O6-C7-C8", "value_degrees": 119.7}
{"angle": "O6-C7-N11", "value_degrees": 114.9}
{"angle": "C8-C7-N11", "value_degrees": 125.4}
{"angle": "C7-C8-O9", "value_degrees": 123.6}
{"angle": "C7-C8-O10", "value_degrees": 112.5}
{"angle": "O9-C8-O10", "value_degrees": 123.9}

**Cc1nc(N[C@H](Br)[C@]2(C)C[C@@H]2[N+](=O)[O-])ncc1N**

{"bond": "C1-C2", "length_angstrom": 1.495}
{"bond": "C2:N3", "length_angstrom": 1.334}
{"bond": "N3:C4", "length_angstrom": 1.331}
{"bond": "C4-N5", "length_angstrom": 1.387}
{"bond": "N5-C6", "length_angstrom": 1.402}
{"bond": "C6-Br7", "length_angstrom": 2.022}
{"bond": "C6-C8", "length_angstrom": 1.514}
{"bond": "C8-C9", "length_angstrom": 1.514}
{"bond": "C8-C10", "length_angstrom": 1.508}
{"bond": "C10-C11", "length_angstrom": 1.489}
{"bond": "C11-N12", "length_angstrom": 1.480}
{"bond": "N12=O13", "length_angstrom": 1.215}
{"bond": "N12-O14", "length_angstrom": 1.227}
{"bond": "C4:N15", "length_angstrom": 1.331}
{"bond": "N15:C16", "length_angstrom": 1.330}
{"bond": "C16:C17", "length_angstrom": 1.389}
{"bond": "C17-N18", "length_angstrom": 1.401}
{"bond": "C17:C2", "length_angstrom": 1.398}
{"bond": "C11-C8", "length_angstrom": 1.499}
{"bond": "C1-H19", "length_angstrom": 1.085}
{"bond": "C1-H20", "length_angstrom": 1.092}
{"bond": "C1-H21", "length_angstrom": 1.091}
{"bond": "N5-H22", "length_angstrom": 1.011}
{"bond": "C6-H23", "length_angstrom": 1.084}
{"bond": "C9-H24", "length_angstrom": 1.088}
{"bond": "C9-H25", "length_angstrom": 1.089}
{"bond": "C9-H26", "length_angstrom": 1.090}
{"bond": "C10-H27", "length_angstrom": 1.080}
{"bond": "C10-H28", "length_angstrom": 1.079}
{"bond": "C11-H29", "length_angstrom": 1.080}
{"bond": "C16-H30", "length_angstrom": 1.085}
{"bond": "N18-H31", "length_angstrom": 1.008}
{"bond": "N18-H32", "length_angstrom": 1.008}

{"angle": "C1-C2-N3", "value_degrees": 118.0}
{"angle": "C1-C2-C17", "value_degrees": 120.8}
{"angle": "N3-C2-C17", "value_degrees": 121.2}
{"angle": "C2-N3-C4", "value_degrees": 117.1}
{"angle": "N3-C4-N5", "value_degrees": 117.6}
{"angle": "N3-C4-N15", "value_degrees": 126.7}
{"angle": "N5-C4-N15", "value_degrees": 115.6}
{"angle": "C4-N5-C6", "value_degrees": 120.7}
{"angle": "N5-C6-Br7", "value_degrees": 111.7}
{"angle": "N5-C6-C8", "value_degrees": 111.1}
{"angle": "Br7-C6-C8", "value_degrees": 113.1}
{"angle": "C6-C8-C9", "value_degrees": 110.9}
{"angle": "C6-C8-C10", "value_degrees": 122.8}
{"angle": "C6-C8-C11", "value_degrees": 123.0}

**Cc1nc(N[C@H](Br)[C@@]2(C)C[C@@H]2[N+](=O)[O-])ncc1N**

{"bond": "C1-C2", "length_angstrom": 1.494}
{"bond": "C2:N3", "length_angstrom": 1.334}
{"bond": "N3:C4", "length_angstrom": 1.330}
{"bond": "C4-N5", "length_angstrom": 1.390}
{"bond": "N5-C6", "length_angstrom": 1.398}
{"bond": "C6-Br7", "length_angstrom": 2.031}
{"bond": "C6-C8", "length_angstrom": 1.504}
{"bond": "C8-C9", "length_angstrom": 1.506}
{"bond": "C8-C10", "length_angstrom": 1.494}
{"bond": "C10-C11", "length_angstrom": 1.496}
{"bond": "C11-N12", "length_angstrom": 1.466}
{"bond": "N12=O13", "length_angstrom": 1.222}
{"bond": "N12-O14", "length_angstrom": 1.223}
{"bond": "C4:N15", "length_angstrom": 1.330}
{"bond": "N15:C16", "length_angstrom": 1.331}
{"bond": "C16:C17", "length_angstrom": 1.389}
{"bond": "C17-N18", "length_angstrom": 1.400}
{"bond": "C17:C2", "length_angstrom": 1.399}
{"bond": "C11-C8", "length_angstrom": 1.519}
{"bond": "C1-H19", "length_angstrom": 1.092}
{"bond": "C1-H20", "length_angstrom": 1.091}
{"bond": "C1-H21", "length_angstrom": 1.085}
{"bond": "N5-H22", "length_angstrom": 1.008}
{"bond": "C6-H23", "length_angstrom": 1.084}
{"bond": "C9-H24", "length_angstrom": 1.085}
{"bond": "C9-H25", "length_angstrom": 1.089}
{"bond": "C9-H26", "length_angstrom": 1.091}
{"bond": "C10-H27", "length_angstrom": 1.080}
{"bond": "C10-H28", "length_angstrom": 1.079}
{"bond": "C11-H29", "length_angstrom": 1.077}
{"bond": "C16-H30", "length_angstrom": 1.084}
{"bond": "N18-H31", "length_angstrom": 1.008}
{"bond": "N18-H32", "length_angstrom": 1.007}

{"angle": "C1-C2-N3", "value_degrees": 118.0}
{"angle": "C1-C2-C17", "value_degrees": 120.9}
{"angle": "N3-C2-C17", "value_degrees": 121.2}
{"angle": "C2-N3-C4", "value_degrees": 117.1}
{"angle": "N3-C4-N5", "value_degrees": 117.5}
{"angle": "N3-C4-N15", "value_degrees": 127.0}
{"angle": "N5-C4-N15", "value_degrees": 115.6}
{"angle": "C4-N5-C6", "value_degrees": 120.7}
{"angle": "N5-C6-Br7", "value_degrees": 112.2}
{"angle": "N5-C6-C8", "value_degrees": 113.4}
{"angle": "Br7-C6-C8", "value_degrees": 107.4}
{"angle": "C6-C8-C9", "value_degrees": 116.6}
{"angle": "C6-C8-C10", "value_degrees": 115.5}
{"angle": "C6-C8-C11", "value_degrees": 111.5}

**CC(C)(C)[C@H]1CN(CN)CCO1**

{"bond": "C1-C2", "length_angstrom": 1.529}
{"bond": "C2-C3", "length_angstrom": 1.528}
{"bond": "C2-C4", "length_angstrom": 1.528}
{"bond": "C2-C5", "length_angstrom": 1.534}
{"bond": "C5-C6", "length_angstrom": 1.521}
{"bond": "C6-N7", "length_angstrom": 1.459}
{"bond": "N7-C8", "length_angstrom": 1.461}
{"bond": "C8-N9", "length_angstrom": 1.441}
{"bond": "N7-C10", "length_angstrom": 1.454}
{"bond": "C10-C11", "length_angstrom": 1.513}
{"bond": "C11-O12", "length_angstrom": 1.414}
{"bond": "O12-C5", "length_angstrom": 1.422}
{"bond": "C1-H13", "length_angstrom": 1.092}
{"bond": "C1-H14", "length_angstrom": 1.088}
{"bond": "C1-H15", "length_angstrom": 1.091}
{"bond": "C3-H16", "length_angstrom": 1.091}
{"bond": "C3-H17", "length_angstrom": 1.090}
{"bond": "C3-H18", "length_angstrom": 1.089}
{"bond": "C4-H19", "length_angstrom": 1.090}
{"bond": "C4-H20", "length_angstrom": 1.090}
{"bond": "C4-H21", "length_angstrom": 1.092}
{"bond": "C5-H22", "length_angstrom": 1.100}
{"bond": "C6-H23", "length_angstrom": 1.090}
{"bond": "C6-H24", "length_angstrom": 1.102}
{"bond": "C8-H25", "length_angstrom": 1.090}
{"bond": "C8-H26", "length_angstrom": 1.100}
{"bond": "N9-H27", "length_angstrom": 1.010}
{"bond": "N9-H28", "length_angstrom": 1.011}
{"bond": "C10-H29", "length_angstrom": 1.091}
{"bond": "C10-H30", "length_angstrom": 1.103}
{"bond": "C11-H31", "length_angstrom": 1.096}
{"bond": "C11-H32", "length_angstrom": 1.088}

{"angle": "C1-C2-C3", "value_degrees": 109.1}
{"angle": "C1-C2-C4", "value_degrees": 108.7}
{"angle": "C1-C2-C5", "value_degrees": 108.1}
{"angle": "C3-C2-C4", "value_degrees": 109.8}
{"angle": "C3-C2-C5", "value_degrees": 111.6}
{"angle": "C4-C2-C5", "value_degrees": 109.4}
{"angle": "C2-C5-C6", "value_degrees": 115.4}
{"angle": "C2-C5-O12", "value_degrees": 108.0}
{"angle": "C6-C5-O12", "value_degrees": 109.4}
{"angle": "C5-C6-N7", "value_degrees": 110.0}
{"angle": "C6-N7-C8", "value_degrees": 110.1}
{"angle": "C6-N7-C10", "value_degrees": 109.2}
{"angle": "C8-N7-C10", "value_degrees": 111.9}
{"angle": "N7-C8-N9", "value_degrees": 115.3}